Reaction energies (computed, gas phase, 298.15 K, ±4 kJ/mol):

reaction: type, ΔH (kJ/mol), Gibbs energy of reaction (kJ/mol), log10 K
- NC(C(=O)NCBr)C(F)(F)F + methane (C) = CC(N)C(=O)NCBr + fluoroform (FC(F)F): exchange of groups with methane, 13, 4, -0.8
- NC(C(=O)NCBr)C(F)(F)F + ammonia (N) = NCNC(=O)C(N)C(F)(F)F + hydrogen bromide (Br): exchange of bromine for amino, 5, 7, -1.3
- NC(C(=O)NCBr)C(F)(F)F + hydrogen chloride (Cl) = NC(C(=O)NCCl)C(F)(F)F + hydrogen bromide (Br): exchange of bromine for chlorine, 9, 8, -1.4
- NC(C(=O)NCBr)C(F)(F)F + chlorine (ClCl) = NC(Cl)(C(=O)NCBr)C(F)(F)F + hydrogen chloride (Cl): chlorination of a saturated carbon, -118, -113, 19.9
- O=CCOC(=O)CCc1ccccc1 + hydrogen cyanide (C#N) = N#CC(O)COC(=O)CCc1ccccc1: addition of hydrogen cyanide to the carbonyl group, -66, -17, 3.0
- O=CCOC(=O)CCc1ccccc1 + nitric acid (O[N+](=O)[O-]) = O=CCOC(=O)CCc1cccc([N+](=O)[O-])c1 + water (O): nitration of the aromatic ring with nitric acid, -130, -123, 21.5
- O=CCOC(=O)CCc1ccccc1 + water (O) = O=C(CCc1ccccc1)OCC(O)O: hydration of the carbonyl group, -40, 9, -1.5
- O=CCOC(=O)CCc1ccccc1 + chlorine (ClCl) = O=CCOC(=O)CC(Cl)c1ccccc1 + hydrogen chloride (Cl): chlorination of a saturated carbon, -122, -120, 21.0
- COc1ccc(-c2ccccc2)cn1 + chlorine (ClCl) = COc1ncc(-c2ccccc2)cc1Cl + hydrogen chloride (Cl): chlorination of the aromatic ring, -114, -111, 19.5
- COc1ccc(-c2ccccc2)cn1 + nitric acid (O[N+](=O)[O-]) = COc1ncc(-c2ccccc2)cc1[N+](=O)[O-] + water (O): nitration of the aromatic ring with nitric acid, -100, -94, 16.5
- COc1ccc(-c2ccccc2)cn1 + nitric acid (O[N+](=O)[O-]) = COc1ccc(-c2cccc([N+](=O)[O-])c2)cn1 + water (O): nitration of the aromatic ring with nitric acid, -127, -121, 21.2
- COc1ccc(-c2ccccc2)cn1 + chlorine (ClCl) = COc1ccc(-c2ccccc2Cl)cn1 + hydrogen chloride (Cl): chlorination of the aromatic ring, -117, -115, 20.1